Calculated bond lengths and angles (isolated molecules, atoms numbered as in the SMILES, hydrogens last)

C#CC[C@@H]1C(=O)OC[C@@H]1Oc1ccccc1:

bond: length (Å)
- C1#C2: 1.205
- C2-C3: 1.461
- C3-C4: 1.521
- C4-C5: 1.519
- C5=O6: 1.194
- C5-O7: 1.356
- O7-C8: 1.436
- C8-C9: 1.524
- C9-O10: 1.422
- O10-C11: 1.378
- C11:C12: 1.391
- C12:C13: 1.390
- C13:C14: 1.392
- C14:C15: 1.390
- C15:C16: 1.391
- C9-C4: 1.516
- C16:C11: 1.388
- C1-H17: 1.062
- C3-H18: 1.088
- C3-H19: 1.089
- C4-H20: 1.094
- C8-H21: 1.091
- C8-H22: 1.086
- C9-H23: 1.090
- C12-H24: 1.082
- C13-H25: 1.081
- C14-H26: 1.080
- C15-H27: 1.081
- C16-H28: 1.081

angle: value (degrees)
- C1-C2-C3: 177.9
- C2-C3-C4: 111.1
- C3-C4-C5: 113.2
- C3-C4-C9: 116.5
- C5-C4-C9: 102.2
- C4-C5-O6: 128.0
- C4-C5-O7: 109.1
- O6-C5-O7: 122.9
- C5-O7-C8: 110.0
- O7-C8-C9: 105.4
- C8-C9-O10: 110.6
- C8-C9-C4: 101.1
- O10-C9-C4: 107.2
- C9-O10-C11: 114.5

COC(=O)c1ncccc1O:

bond: length (Å)
- C1-O2: 1.434
- O2-C3: 1.321
- C3=O4: 1.223
- C3-C5: 1.481
- C5:N6: 1.341
- N6:C7: 1.323
- C7:C8: 1.399
- C8:C9: 1.378
- C9:C10: 1.398
- C10-O11: 1.339
- C10:C5: 1.404
- C1-H12: 1.083
- C1-H13: 1.086
- C1-H14: 1.086
- C7-H15: 1.081
- C8-H16: 1.080
- C9-H17: 1.080
- O11-H18: 0.978

angle: value (degrees)
- C1-O2-C3: 114.6
- O2-C3-O4: 123.0
- O2-C3-C5: 114.4
- O4-C3-C5: 122.6
- C3-C5-N6: 118.1
- C3-C5-C10: 118.8
- N6-C5-C10: 123.1
- C5-N6-C7: 118.2
- N6-C7-C8: 122.9
- C7-C8-C9: 119.2
- C8-C9-C10: 118.7
- C9-C10-O11: 118.3
- C9-C10-C5: 117.9
- O11-C10-C5: 123.9

C(=C/c1ccco1)/C=N/Oc1ccccc1:

bond: length (Å)
- C1=C2: 1.349
- C2-C3: 1.439
- C3:C4: 1.366
- C4:C5: 1.426
- C5:C6: 1.355
- C6:O7: 1.359
- C1-C8: 1.445
- C8=N9: 1.285
- N9-O10: 1.394
- O10-C11: 1.377
- C11:C12: 1.388
- C12:C13: 1.393
- C13:C14: 1.389
- C14:C15: 1.392
- C15:C16: 1.387
- O7:C3: 1.365
- C16:C11: 1.391
- C1-H17: 1.082
- C2-H18: 1.082
- C4-H19: 1.076
- C5-H20: 1.075
- C6-H21: 1.074
- C8-H22: 1.083
- C12-H23: 1.077
- C13-H24: 1.081
- C14-H25: 1.080
- C15-H26: 1.081
- C16-H27: 1.080

angle: value (degrees)
- C2-C1-C8: 126.8
- C1-C2-C3: 129.7
- C2-C3-C4: 129.9
- C2-C3-O7: 120.6
- C4-C3-O7: 109.6
- C3-C4-C5: 106.7
- C4-C5-C6: 105.9
- C5-C6-O7: 110.8
- C6-O7-C3: 107.0
- C1-C8-N9: 117.2
- C8-N9-O10: 109.4
- N9-O10-C11: 113.1
- O10-C11-C12: 124.4
- O10-C11-C16: 114.5

C[C@@H]1[C@@H](CO)[C@@]1([N+](=O)[O-])C(F)(F)F:

bond: length (Å)
- C1-C2: 1.505
- C2-C3: 1.495
- C3-C4: 1.501
- C4-O5: 1.417
- C3-C6: 1.509
- C6-N7: 1.484
- N7=O8: 1.218
- N7-O9: 1.221
- C6-C10: 1.513
- C10-F11: 1.340
- C10-F12: 1.333
- C10-F13: 1.326
- C6-C2: 1.517
- C1-H14: 1.089
- C1-H15: 1.089
- C1-H16: 1.086
- C2-H17: 1.084
- C3-H18: 1.081
- C4-H19: 1.094
- C4-H20: 1.089
- O5-H21: 0.959

angle: value (degrees)
- C1-C2-C3: 123.4
- C1-C2-C6: 122.7
- C3-C2-C6: 60.1
- C2-C3-C4: 123.2
- C2-C3-C6: 60.7
- C4-C3-C6: 123.4
- C3-C4-O5: 107.4
- C3-C6-N7: 115.6
- C3-C6-C10: 124.4
- C3-C6-C2: 59.2
- N7-C6-C10: 112.3
- N7-C6-C2: 117.0
- C10-C6-C2: 118.7
- C6-N7-O8: 117.0

C[C@@H]1[C@@H](CO)[C@]1([N+](=O)[O-])C(F)(F)F:

bond: length (Å)
- C1-C2: 1.506
- C2-C3: 1.508
- C3-C4: 1.508
- C4-O5: 1.407
- C3-C6: 1.500
- C6-N7: 1.491
- N7=O8: 1.218
- N7-O9: 1.224
- C6-C10: 1.508
- C10-F11: 1.331
- C10-F12: 1.333
- C10-F13: 1.334
- C6-C2: 1.496
- C1-H14: 1.088
- C1-H15: 1.088
- C1-H16: 1.086
- C2-H17: 1.084
- C3-H18: 1.082
- C4-H19: 1.089
- C4-H20: 1.095
- O5-H21: 0.962

angle: value (degrees)
- C1-C2-C3: 123.4
- C1-C2-C6: 123.2
- C3-C2-C6: 59.9
- C2-C3-C4: 120.5
- C2-C3-C6: 59.7
- C4-C3-C6: 120.6
- C3-C4-O5: 112.4
- C3-C6-N7: 118.2
- C3-C6-C10: 122.0
- C3-C6-C2: 60.4
- N7-C6-C10: 109.8
- N7-C6-C2: 116.3
- C10-C6-C2: 122.6
- C6-N7-O8: 117.3

C[C@@H]1[C@H](CO)[C@]1([N+](=O)[O-])C(F)(F)F:

bond: length (Å)
- C1-C2: 1.508
- C2-C3: 1.498
- C3-C4: 1.508
- C4-O5: 1.414
- C3-C6: 1.518
- C6-N7: 1.486
- N7=O8: 1.221
- N7-O9: 1.218
- C6-C10: 1.510
- C10-F11: 1.340
- C10-F12: 1.327
- C10-F13: 1.336
- C6-C2: 1.515
- C1-H14: 1.089
- C1-H15: 1.084
- C1-H16: 1.089
- C2-H17: 1.082
- C3-H18: 1.082
- C4-H19: 1.089
- C4-H20: 1.088
- O5-H21: 0.960

angle: value (degrees)
- C1-C2-C3: 124.9
- C1-C2-C6: 123.8
- C3-C2-C6: 60.5
- C2-C3-C4: 124.6
- C2-C3-C6: 60.3
- C4-C3-C6: 122.8
- C3-C4-O5: 111.9
- C3-C6-N7: 113.9
- C3-C6-C10: 123.5
- C3-C6-C2: 59.2
- N7-C6-C10: 112.3
- N7-C6-C2: 114.6
- C10-C6-C2: 123.7
- C6-N7-O8: 116.9